**Conformers (computed, isolated molecules, atoms numbered as in the SMILES, hydrogens last, from a machine-learned potential, ±0.1 kcal/mol)**

OC[C@@H]1C[N@]1Oc1ccccc1

conformer: shape | ΔE (kcal/mol)
1: H13-O1-C2-C3 -66°; O1-C2-C3-C4 156°; C4-N5-O6-C7 -160°; N5-O6-C7-C8 -2° | 0.00
2: H13-O1-C2-C3 66°; O1-C2-C3-C4 6°; C4-N5-O6-C7 -169°; N5-O6-C7-C8 5° | 0.67
3: H13-O1-C2-C3 -64°; O1-C2-C3-C4 141°; C4-N5-O6-C7 100°; N5-O6-C7-C8 -3° | 0.90
4: H13-O1-C2-C3 -167°; O1-C2-C3-C4 159°; C4-N5-O6-C7 -170°; N5-O6-C7-C8 -170° | 2.81
5: H13-O1-C2-C3 -176°; O1-C2-C3-C4 -96°; C4-N5-O6-C7 -164°; N5-O6-C7-C8 -179° | 3.47

OCC[C@@H]1C[N@@]1C(F)(F)F

1: H11-O1-C2-C3 -60°; O1-C2-C3-C4 71°; C2-C3-C4-C5 41°; C5-N6-C7-F8 36°; hydrogen bond O1-H···N6 2.12 Å | 0.00
2: H11-O1-C2-C3 -169°; O1-C2-C3-C4 63°; C2-C3-C4-C5 147°; C5-N6-C7-F8 155° | 0.27
3: H11-O1-C2-C3 46°; O1-C2-C3-C4 -75°; C2-C3-C4-C5 133°; C5-N6-C7-F8 154°; hydrogen bond O1-H···N6 2.20 Å | 0.47
4: H11-O1-C2-C3 -91°; O1-C2-C3-C4 57°; C2-C3-C4-C5 136°; C5-N6-C7-F8 30° | 0.62
5: H11-O1-C2-C3 179°; O1-C2-C3-C4 -63°; C2-C3-C4-C5 -88°; C5-N6-C7-F8 154° | 1.27